Isomers (computed, gas phase, 298.15 K)

C17H25N3 (±0.04 eV)

| isomer | enthalpy above the lowest of these (eV) |
| --- | --- |
| CCc1cccc(/N=C/[C@@H]2CC[C@H]3NCNC[C@H]3C2)c1 | 0.000 |
| CN(c1ccccc1)[C@@]12NCC[C@@H]1N[C@@H]1CCCC[C@@H]12 | 0.053 |
| CN(c1cnnc2c1CCC2)[C@@H]1CCC[C@@H]2CCC[C@H]21 | 0.508 |
| C=C[C@@H]1C[C@@H](/C=C/c2nc[nH]n2)C[C@H]2CCCCC[C@H]21 | 0.688 |
| C[C@@H](/C=C\c1nccnn1)[C@@H]1CC[C@@H]2CCCC[C@@H]2C1 | 0.834 |
| c1ccc2c(c1)CCC[C@@H]2/N=N/[C@@H]1CCCCCCN1 | 0.836 |
| C#CC[C@@](CC)(CN)c1ccc(C)c2c1[C@@H](NN)CC2 | 2.234 |

C16H23N5O2 (±0.014 eV)

| isomer | enthalpy above the lowest of these (eV) |
| --- | --- |
| NC[C@@H]1CC[C@@H](OC[C@H]2[C@H](N)[C@@H]2/C=C\C=O)c2nncnc2C1 | 0.000 |
| NC[C@@H]1CC[C@H](OC[C@@H]2[C@@H](N)[C@@H]2/C=C/C=O)c2nncnc2C1 | 0.021 |
| NC[C@@H]1CC[C@@H](OC[C@H]2[C@H](N)[C@H]2/C=C\C=O)c2nncnc2C1 | 0.032 |
| NC[C@@H]1CC[C@H](OC[C@@H]2[C@@H](N)[C@@H]2/C=C\C=O)c2nncnc2C1 | 0.146 |